**Reaction enthalpies from bond strengths (calculated, isolated molecules, 298.15 K, bond dissociation enthalpies in kJ/mol, machine-learned potential, ±2 kJ/mol)**

COC(=O)COC(=O)C(O)C=O + N -> NCOC(=O)C(O)C=O + COC=O: ΔH 34.5 kJ/mol
  broken: C-C in COC(=O)COC(=O)C(O)C=O 386.0, N-H in N 448.6
  formed: C-N in NCOC(=O)C(O)C=O 384.2, C-H in COC=O 415.9

COC(=O)COC(=O)C(O)F + C -> COC(C)=O + COC(=O)C(O)F: ΔH 4.8 kJ/mol
  broken: C-C in COC(=O)COC(=O)C(O)F 382.2, C-H in C 438.0
  formed: C-C in COC(C)=O 395.3, C-H in COC(=O)C(O)F 420.1